Calculated bond lengths and angles of C=CN1Cc2cnc3occc3c2C[C@@H]1OC(F)(F)F (gas phase, atoms numbered as in the SMILES, hydrogens last)

| bond | length (Å) |
| --- | --- |
| C1=C2 | 1.337 |
| C2-N3 | 1.391 |
| N3-C4 | 1.450 |
| C4-C5 | 1.505 |
| C5:C6 | 1.403 |
| C6:N7 | 1.334 |
| N7:C8 | 1.316 |
| C8:O9 | 1.360 |
| O9:C10 | 1.366 |
| C10:C11 | 1.353 |
| C11:C12 | 1.438 |
| C12:C13 | 1.396 |
| C13-C14 | 1.498 |
| C14-C15 | 1.513 |
| C15-O16 | 1.469 |
| O16-C17 | 1.337 |
| C17-F18 | 1.341 |
| C17-F19 | 1.323 |
| C17-F20 | 1.336 |
| C15-N3 | 1.416 |
| C13:C5 | 1.389 |
| C12:C8 | 1.397 |
| C1-H21 | 1.078 |
| C1-H22 | 1.078 |
| C2-H23 | 1.082 |
| C4-H24 | 1.092 |
| C4-H25 | 1.097 |
| C6-H26 | 1.084 |
| C10-H27 | 1.075 |
| C11-H28 | 1.076 |
| C14-H29 | 1.089 |
| C14-H30 | 1.092 |
| C15-H31 | 1.087 |

| angle | value (degrees) |
| --- | --- |
| C1-C2-N3 | 126.5 |
| C2-N3-C4 | 117.5 |
| C2-N3-C15 | 118.7 |
| C4-N3-C15 | 118.3 |
| N3-C4-C5 | 112.7 |
| C4-C5-C6 | 118.5 |
| C4-C5-C13 | 121.8 |
| C6-C5-C13 | 119.7 |
| C5-C6-N7 | 124.9 |
| C6-N7-C8 | 113.4 |
| N7-C8-O9 | 121.6 |
| N7-C8-C12 | 127.9 |
| O9-C8-C12 | 110.5 |
| C8-O9-C10 | 105.8 |